## Reaction energies (calculated, isolated molecules, 298.15 K, ±0.7 kcal/mol)

{"reaction": "COC1CN(Cc2ccccc2)CCO1 + ClCl = COC1CN(Cc2ccc(Cl)cc2)CCO1 + Cl", "delta_h_kcal_per_mol": -29.6, "gibbs_energy_of_reaction_kcal_per_mol": -28.9, "log10_k": 21.2}
{"reaction": "COC1CN(F)CCO1 + ClCl = FN1CCOC(OCCl)C1 + Cl", "delta_h_kcal_per_mol": -31.1, "gibbs_energy_of_reaction_kcal_per_mol": -30.3, "log10_k": 22.2}
{"reaction": "COC1CN(N(C)C)CCO1 + ClCl = CN(C)N1CCOC(OCCl)C1 + Cl", "delta_h_kcal_per_mol": -32.0, "gibbs_energy_of_reaction_kcal_per_mol": -31.2, "log10_k": 22.9}
{"reaction": "COC1CN(N)CCO1 + ClCl = COC1OCCN(N)C1Cl + Cl", "delta_h_kcal_per_mol": -34.0, "gibbs_energy_of_reaction_kcal_per_mol": -33.4, "log10_k": 24.5}